**Enthalpies of isomers (calculated, gas phase, 298.15 K)**

C10H11F (±0.2 kcal/mol)

isomer: relative enthalpy (kcal/mol)
- FC/C=C/Cc1ccccc1: 0.0
- FC/C=C\Cc1ccccc1: 1.7

C9H10O4S (±0.2 kcal/mol)

- CS(=O)(=O)[C@@H](C=O)/C=C/c1ccco1: 0.0
- CS(=O)(=O)[C@@H](C=O)/C=C\c1ccco1: 1.1

C6H11NO3 (±0.5 kcal/mol)

- CC(=O)NCCOC(C)=O: 0.0
- C/N=C(/CO)CCC(=O)O: 20.0
- C/N=C(\CCOC)C(=O)O: 30.9
- C/N=C(\CC(=O)OC)OC: 31.5
- C/N=C(/CCO)C(=O)OC: 34.9

C13H15N3O5 (±0.9 kcal/mol)

- C#Cc1c(C)nc(CCOC(=O)O)nc1[C@@H](C)C[N+](=O)[O-]: 0.0
- CCc1nccc(NCC=O)c1OC(=O)[C@@H]1O[C@@H]1/C=N/O: 1.7

C17H28N4O (±0.3 kcal/mol)

- O[C@@H]([C@@H]1CNC[C@@H]2NCCC[C@H]12)[C@H]1CCCCc2[nH]ncc21: 0.0
- O[C@@H]([C@@H]1CNC[C@H]2NCCC[C@H]12)[C@@H]1CCCCc2[nH]ncc21: 0.5
- O[C@@H]([C@@H]1CNC[C@@H]2NCCC[C@H]12)[C@@H]1CCCCc2[nH]ncc21: 0.9
- O[C@@H]([C@@H]1CNC[C@H]2NCCC[C@@H]12)[C@H]1CCCCc2[nH]ncc21: 2.5

C11H9NO2 (±0.2 kcal/mol)

- CC(=O)[C@@H]1O[C@H]1c1ccc(C#N)cc1: 0.0
- CC(=O)[C@@H]1O[C@@H]1c1ccc(C#N)cc1: 1.7

C11H18N2 (±0.2 kcal/mol)

- C=C[C@@H]1CCC[C@@H]1/N=N/[C@H]1C[C@@H]1C: 0.0
- C=C[C@@H]1CCC[C@@H]1/N=N/[C@@H]1C[C@H]1C: 0.0
- C=C[C@@H]1CCC[C@@H]1/N=N/[C@H]1C[C@H]1C: 0.9
- C=C[C@@H]1CCC[C@@H]1/N=N/[C@@H]1C[C@@H]1C: 1.0

C12H17ClN4O7 (±0.3 kcal/mol)

- CN1CCC[C@@](C(N)=O)(C(=O)OCCl)[C@@]1(/C=N/O)C(=O)NC(=O)O: 0.0
- CN1CCC[C@@](C(N)=O)(C(=O)OCCl)[C@@]1(/C=N\O)C(=O)NC(=O)O: 2.3
- CN1CCC[C@@](C(N)=O)(C(=O)OCCl)[C@]1(/C=N\O)C(=O)NC(=O)O: 3.5
- CN1CCC[C@@](C(N)=O)(C(=O)OCCl)[C@]1(/C=N/O)C(=O)NC(=O)O: 4.3